**Computed vibrations (gas phase, harmonic)**

CNc1csnc1NS(=O)(=O)c1ncoc1N(C)C, C9H13N5O3S2

Harmonic vibrations (cm^-1): 18, 29, 44, 67, 100, 106, 138, 147, 160, 181, 196, 207, 228, 244, 252, 271, 286, 324, 328, 344, 370, 410, 439, 500, 505, 536, 558, 569, 583, 633, 654, 662, 695, 725, 742, 752, 758, 830, 834, 848, 891, 937, 943, 956, 1056, 1078, 1080, 1117, 1130, 1152, 1169, 1186, 1187, 1191, 1225, 1240, 1245, 1270, 1325, 1339, 1382, 1417, 1448, 1450, 1458, 1472, 1474, 1498, 1499, 1506, 1510, 1521, 1522, 1551, 1564, 1615, 1660, 2994, 3002, 3012, 3076, 3104, 3106, 3143, 3150, 3161, 3255, 3287, 3507, 3571
Zero-point energy: 151.4 kcal/mol
Entropy at 298.15 K (vibrations below 60 cm^-1 counted as 60): 579.8 J/(mol K)
Rotational constants (GHz): 0.486, 0.282, 0.232

CNc1csnn1, C3H5N3S

Harmonic vibrations (cm^-1): 110, 175, 216, 291, 437, 503, 531, 604, 671, 684, 732, 828, 897, 988, 1082, 1157, 1172, 1192, 1291, 1324, 1463, 1497, 1511, 1532, 1599, 3002, 3084, 3146, 3273, 3620
Zero-point energy: 55.2 kcal/mol
Entropy at 298.15 K (vibrations below 60 cm^-1 counted as 60): 339.4 J/(mol K)
Rotational constants (GHz): 6.088, 1.588, 1.275

CNc1n[nH]c(C(=O)OCC#Cc2cnccc2CN)n1, C13H14N6O2

Harmonic vibrations (cm^-1): 1, 15, 20, 52, 69, 76, 82, 95, 109, 132, 155, 177, 209, 211, 223, 254, 261, 313, 329, 354, 368, 400, 405, 442, 462, 521, 559, 564, 578, 586, 589, 621, 669, 736, 747, 764, 767, 799, 808, 828, 851, 868, 954, 964, 992, 1000, 1006, 1011, 1037, 1070, 1078, 1089, 1098, 1153, 1163, 1176, 1189, 1200, 1220, 1226, 1265, 1282, 1300, 1317, 1321, 1347, 1378, 1415, 1426, 1439, 1452, 1476, 1486, 1488, 1498, 1508, 1523, 1527, 1581, 1599, 1624, 1637, 1664, 1773, 2303, 2998, 3024, 3065, 3084, 3116, 3149, 3157, 3175, 3178, 3218, 3508, 3597, 3627, 3666
Zero-point energy: 171.4 kcal/mol
Entropy at 298.15 K (vibrations below 60 cm^-1 counted as 60): 616.5 J/(mol K)
Rotational constants (GHz): 0.586, 0.128, 0.120

CNc1n[nH]cc1[Si](C)(C)C, C7H15N3Si

Harmonic vibrations (cm^-1): 31, 77, 88, 116, 150, 165, 170, 178, 187, 196, 200, 225, 265, 277, 355, 405, 438, 509, 573, 640, 647, 676, 698, 704, 730, 763, 770, 782, 839, 861, 864, 870, 949, 1056, 1078, 1115, 1161, 1179, 1239, 1282, 1288, 1289, 1295, 1359, 1449, 1457, 1458, 1462, 1466, 1470, 1477, 1478, 1488, 1493, 1519, 1559, 1591, 3018, 3022, 3025, 3026, 3099, 3105, 3108, 3109, 3110, 3112, 3112, 3146, 3250, 3597, 3699
Zero-point energy: 136.7 kcal/mol
Entropy at 298.15 K (vibrations below 60 cm^-1 counted as 60): 490.2 J/(mol K)
Rotational constants (GHz): 1.348, 0.706, 0.543

CNc1n[nH]nc1/N=C(/C(C)=O)c1nnc(NN)n1C(N)=O, C9H13N11O2

Harmonic vibrations (cm^-1): 19, 29, 37, 55, 79, 88, 95, 111, 116, 130, 137, 154, 162, 172, 188, 217, 236, 255, 269, 286, 318, 336, 383, 402, 428, 459, 483, 494, 528, 539, 551, 571, 604, 638, 660, 678, 691, 698, 719, 728, 734, 754, 766, 789, 838, 842, 934, 978, 983, 1018, 1046, 1077, 1084, 1100, 1137, 1158, 1162, 1194, 1201, 1230, 1231, 1291, 1310, 1350, 1353, 1374, 1390, 1408, 1426, 1449, 1461, 1471, 1474, 1478, 1498, 1525, 1540, 1544, 1560, 1611, 1633, 1642, 1650, 1708, 1735, 1803, 3026, 3055, 3113, 3132, 3154, 3174, 3459, 3479, 3547, 3601, 3630, 3677, 3680
Zero-point energy: 166.4 kcal/mol
Entropy at 298.15 K (vibrations below 60 cm^-1 counted as 60): 636.6 J/(mol K)
Rotational constants (GHz): 0.394, 0.217, 0.171

CNc1n[nH]nc1/N=C(\C(C)=O)c1nnc(NN)n1C(N)=O, C9H13N11O2

Harmonic vibrations (cm^-1): 23, 29, 41, 57, 64, 86, 98, 101, 102, 111, 150, 161, 165, 192, 203, 213, 229, 244, 257, 276, 325, 350, 361, 407, 428, 439, 479, 483, 502, 514, 537, 569, 647, 655, 664, 695, 705, 728, 730, 743, 760, 776, 794, 810, 827, 841, 957, 982, 990, 999, 1047, 1064, 1095, 1142, 1148, 1158, 1182, 1192, 1192, 1230, 1235, 1239, 1295, 1318, 1351, 1367, 1384, 1392, 1425, 1444, 1461, 1474, 1479, 1488, 1491, 1507, 1524, 1533, 1572, 1601, 1616, 1659, 1676, 1707, 1775, 1792, 3021, 3054, 3112, 3138, 3150, 3163, 3202, 3467, 3543, 3564, 3628, 3684, 3685
Zero-point energy: 166.1 kcal/mol
Entropy at 298.15 K (vibrations below 60 cm^-1 counted as 60): 640.2 J/(mol K)
Rotational constants (GHz): 0.514, 0.183, 0.145